Computed positions (Å) and forces (meV/Å, ±9), one bond to hydrogen stretched or pressed. Atoms in the order of the SMILES, hydrogens last

| molecule | bond | relaxed length (Å) | length (Å) | force on H, away from its neighbour (meV/Å) | energy above the relaxed shape (meV) |
| --- | --- | --- | --- | --- | --- |
| C=C[C@@H](N/C=C/C(=O)O)[S@@](C)=O | C11–H23 | 1.089 | 0.959 | 6394 | 366 |
| C=C(C)N1C[C@@H]1F | C3–H12 | 1.091 | 0.960 | 6383 | 369 |
| C=C(CO/C=C\Cl)Oc1ccccc1 | C11–H22 | 1.081 | 0.994 | 3926 | 156 |
| C#C[C@@H]1CC[C@H](C=O)C1=O | C1–H11 | 1.063 | 1.381 | -5517 | 1173 |
| C=CO[C@@H](/C=C\C(N)=O)c1ccncc1 | C1–H17 | 1.078 | 1.186 | -2846 | 170 |
| CCc1cc(-c2ccc(OC)cc2)n[nH]1 | C1–H16 | 1.088 | 1.001 | 3765 | 152 |
| CC(=O)C[C@@H](O)/C=C/c1ccc([N+](=O)[O-])cc1 | C11–H28 | 1.077 | 0.947 | 6864 | 393 |

C=C[C@@H](N/C=C/C(=O)O)[S@@](C)=O

{"atoms": ["C", "C", "C", "N", "C", "C", "C", "O", "O", "S", "C", "O", "H", "H", "H", "H", "H", "H", "H", "H", "H", "H", "H"],
 "positions": [[0.263, 0.707, 2.671], [1.159, 0.19, 1.835], [1.044, 0.25, 0.342], [-0.142, 0.855, -0.166], [-1.295, 0.183, -0.385], [-1.53, -1.121, -0.118], [-2.834, -1.666, -0.46], [-3.754, -1.074, -0.979], [-2.932, -2.975, -0.121], [2.439, 1.286, -0.312], [2.377, 0.659, -1.992], [1.885, 2.664, -0.363], [0.397, 0.637, 3.74], [-0.624, 1.2, 2.302], [2.043, -0.31, 2.215], [1.18, -0.745, -0.092], [-0.084, 1.851, -0.329], [-2.093, 0.768, -0.822], [-0.811, -1.768, 0.361], [-3.822, -3.241, -0.381], [1.356, 0.728, -2.362], [3.037, 1.291, -2.58], [2.693, -0.246, -2.002]],
 "forces": [[3.0, -6.0, -2.0], [15.0, -12.0, 14.0], [2.0, 21.0, 8.0], [-17.0, 7.0, 9.0], [3.0, -57.0, 20.0], [43.0, 49.0, 2.0], [-12.0, 0.0, -2.0], [6.0, -4.0, 2.0], [-7.0, -16.0, 1.0], [-42.0, 86.0, -25.0], [-1997.0, 5772.0, 11.0], [7.0, -3.0, 32.0], [3.0, 4.0, -9.0], [-16.0, 6.0, 1.0], [-1.0, 2.0, -5.0], [3.0, -20.0, -4.0], [11.0, 4.0, -3.0], [-15.0, 18.0, -16.0], [-15.0, 4.0, -8.0], [-3.0, 0.0, -1.0], [-7.0, 99.0, 12.0], [-59.0, 85.0, 20.0], [2097.0, -6040.0, -57.0]]}

C=C(C)N1C[C@@H]1F

{"atoms": ["C", "C", "C", "N", "C", "C", "F", "H", "H", "H", "H", "H", "H", "H", "H"],
 "positions": [[0.842, 1.403, 0.806], [0.694, 0.231, 0.182], [1.667, -0.326, -0.807], [-0.376, -0.648, 0.465], [-1.713, -0.127, 0.766], [-1.401, -0.809, -0.502], [-1.829, -2.079, -0.716], [1.71, 2.014, 0.614], [0.125, 1.749, 1.535], [2.086, -1.259, -0.433], [2.473, 0.378, -0.995], [1.233, -0.523, -1.64], [-2.242, -0.67, 1.534], [-1.86, 0.945, 0.733], [-1.348, -0.252, -1.427]],
 "forces": [[-6.0, -26.0, -6.0], [55.0, 86.0, 128.0], [2794.0, 1209.0, 5225.0], [15.0, -7.0, 2.0], [2.0, 0.0, 15.0], [-12.0, -26.0, -5.0], [-3.0, -4.0, -7.0], [-12.0, -11.0, 3.0], [-4.0, 11.0, -5.0], [51.0, 44.0, 98.0], [36.0, 2.0, 101.0], [-2909.0, -1302.0, -5531.0], [-3.0, 4.0, -4.0], [-2.0, 4.0, 0.0], [-2.0, 13.0, -18.0]]}

C=C(CO/C=C\Cl)Oc1ccccc1

{"atoms": ["C", "C", "C", "O", "C", "C", "Cl", "O", "C", "C", "C", "C", "C", "C", "H", "H", "H", "H", "H", "H", "H", "H", "H", "H", "H"],
 "positions": [[0.927, 1.589, -0.933], [0.819, 0.864, 0.18], [0.976, 1.422, 1.551], [-0.293, 1.377, 2.199], [-0.246, 1.607, 3.527], [-1.336, 1.771, 4.273], [-2.923, 1.73, 3.618], [0.574, -0.48, 0.241], [0.189, -1.1, -0.934], [-1.12, -0.972, -1.376], [-1.509, -1.638, -2.531], [-0.597, -2.425, -3.23], [0.709, -2.546, -2.77], [1.11, -1.879, -1.616], [0.82, 1.158, -1.916], [1.116, 2.647, -0.847], [1.331, 2.452, 1.493], [1.693, 0.819, 2.114], [0.732, 1.64, 3.991], [-1.268, 1.929, 5.335], [-1.811, -0.358, -0.816], [-2.445, -1.556, -2.854], [-0.905, -2.943, -4.127], [1.418, -3.159, -3.306], [2.12, -1.958, -1.24]],
 "forces": [[-1.0, 0.0, 3.0], [-5.0, -14.0, -23.0], [-4.0, 35.0, 25.0], [-5.0, -3.0, -1.0], [-20.0, 7.0, -2.0], [20.0, -9.0, -37.0], [-10.0, 1.0, -7.0], [10.0, 14.0, 8.0], [-4.0, 6.0, 7.0], [54.0, -6.0, 10.0], [3554.0, -328.0, 1223.0], [67.0, 7.0, 39.0], [13.0, -15.0, -15.0], [-17.0, 5.0, -12.0], [2.0, 1.0, 9.0], [0.0, -3.0, -1.0], [-3.0, -15.0, -3.0], [10.0, -10.0, 1.0], [18.0, -3.0, 12.0], [0.0, 4.0, 30.0], [7.0, -8.0, -4.0], [-3698.0, 328.0, -1276.0], [-3.0, 6.0, 10.0], [2.0, -1.0, 0.0], [14.0, -2.0, 8.0]]}

C#C[C@@H]1CC[C@H](C=O)C1=O

{"atoms": ["C", "C", "C", "C", "C", "C", "C", "O", "C", "O", "H", "H", "H", "H", "H", "H", "H", "H"],
 "positions": [[0.299, -2.677, -2.153], [0.118, -2.014, -1.164], [-0.113, -1.189, 0.008], [-1.28, -0.197, -0.087], [-0.983, 0.824, 1.016], [0.526, 1.019, 0.94], [0.952, 2.122, -0.012], [0.178, 2.849, -0.583], [1.079, -0.297, 0.381], [2.243, -0.553, 0.241], [0.516, -3.443, -3.281], [-0.27, -1.834, 0.881], [-2.245, -0.683, 0.025], [-1.256, 0.292, -1.062], [-1.516, 1.759, 0.866], [-1.256, 0.418, 1.991], [1.022, 1.217, 1.892], [2.039, 2.207, -0.159]],
 "forces": [[893.0, -3157.0, -4654.0], [-19.0, 74.0, 124.0], [-20.0, 17.0, 27.0], [21.0, 16.0, -26.0], [12.0, -6.0, 28.0], [7.0, -12.0, 8.0], [-60.0, 30.0, -14.0], [36.0, -29.0, 21.0], [-50.0, 23.0, -1.0], [40.0, -13.0, -1.0], [-865.0, 3063.0, 4506.0], [1.0, 3.0, -2.0], [-5.0, -6.0, 1.0], [-4.0, -14.0, 12.0], [-5.0, 7.0, -3.0], [2.0, 5.0, -12.0], [-5.0, 0.0, -8.0], [20.0, 2.0, -7.0]]}

C=CO[C@@H](/C=C\C(N)=O)c1ccncc1

{"atoms": ["C", "C", "O", "C", "C", "C", "C", "N", "O", "C", "C", "C", "N", "C", "C", "H", "H", "H", "H", "H", "H", "H", "H", "H", "H", "H", "H"],
 "positions": [[-1.045, 1.57, 2.503], [-1.851, 1.748, 1.457], [-1.774, 1.163, 0.231], [-0.757, 0.18, 0.062], [-1.129, -0.535, -1.202], [-1.063, -1.846, -1.448], [-0.61, -2.872, -0.474], [-0.883, -4.15, -0.852], [-0.028, -2.621, 0.569], [0.613, 0.807, -0.1], [1.763, 0.069, 0.162], [2.999, 0.671, -0.041], [3.159, 1.924, -0.476], [2.046, 2.619, -0.721], [0.762, 2.112, -0.553], [-0.183, 0.924, 2.491], [-1.287, 2.166, 3.499], [-2.696, 2.42, 1.49], [-0.752, -0.506, 0.906], [-1.485, 0.123, -1.987], [-1.374, -2.203, -2.422], [-0.671, -4.886, -0.204], [-1.46, -4.351, -1.645], [1.691, -0.95, 0.513], [3.909, 0.119, 0.157], [2.186, 3.634, -1.067], [-0.102, 2.728, -0.756]],
 "forces": [[-539.0, 1326.0, 2239.0], [-77.0, 87.0, 67.0], [32.0, -14.0, 16.0], [11.0, 17.0, -30.0], [-7.0, -25.0, 11.0], [-6.0, 3.0, -19.0], [18.0, -41.0, 32.0], [4.0, 45.0, 1.0], [-16.0, -4.0, -38.0], [-9.0, 12.0, 1.0], [-7.0, 10.0, -4.0], [14.0, -7.0, 3.0], [10.0, 10.0, -4.0], [-28.0, -32.0, 16.0], [5.0, 1.0, -10.0], [13.0, 25.0, 87.0], [574.0, -1426.0, -2395.0], [-3.0, 3.0, -1.0], [-4.0, -13.0, 14.0], [-4.0, 13.0, -11.0], [7.0, 11.0, 19.0], [8.0, -7.0, 12.0], [-4.0, -1.0, -4.0], [-2.0, -8.0, 3.0], [-8.0, 4.0, 2.0], [10.0, 19.0, -9.0], [13.0, -6.0, 2.0]]}

CCc1cc(-c2ccc(OC)cc2)n[nH]1

{"atoms": ["C", "C", "C", "C", "C", "C", "C", "C", "C", "O", "C", "C", "C", "N", "N", "H", "H", "H", "H", "H", "H", "H", "H", "H", "H", "H", "H", "H", "H"],
 "positions": [[1.467, -4.563, 0.164], [0.093, -4.359, 0.784], [-0.399, -2.957, 0.633], [0.237, -1.789, 0.274], [-0.756, -0.781, 0.349], [-0.618, 0.655, 0.085], [0.52, 1.167, -0.527], [0.666, 2.533, -0.768], [-0.348, 3.406, -0.391], [-0.312, 4.754, -0.571], [0.859, 5.287, -1.153], [-1.5, 2.904, 0.221], [-1.63, 1.549, 0.455], [-1.926, -1.293, 0.726], [-1.681, -2.606, 0.892], [1.454, -4.342, -0.812], [2.209, -3.929, 0.645], [1.786, -5.598, 0.276], [-0.626, -5.042, 0.325], [0.128, -4.614, 1.846], [1.273, -1.679, 0.011], [1.312, 0.499, -0.836], [1.563, 2.892, -1.248], [0.71, 6.361, -1.195], [1.737, 5.066, -0.544], [1.011, 4.901, -2.162], [-2.277, 3.598, 0.508], [-2.519, 1.163, 0.934], [-2.433, -3.208, 1.169]],
 "forces": [[71.0, -815.0, 3450.0], [-17.0, -20.0, 91.0], [12.0, 21.0, -4.0], [0.0, -22.0, 1.0], [-28.0, 11.0, 12.0], [44.0, -18.0, -7.0], [-10.0, 13.0, -3.0], [19.0, -16.0, -12.0], [-40.0, 12.0, 25.0], [-10.0, -33.0, 6.0], [0.0, 24.0, -7.0], [28.0, 15.0, -18.0], [-53.0, 0.0, 22.0], [10.0, 22.0, -5.0], [27.0, -20.0, -5.0], [-63.0, 835.0, -3671.0], [3.0, -15.0, 75.0], [5.0, 8.0, 74.0], [9.0, 7.0, -3.0], [-22.0, -2.0, -18.0], [0.0, -1.0, -2.0], [2.0, -3.0, 6.0], [-1.0, -3.0, 5.0], [1.0, -1.0, -5.0], [13.0, -3.0, 1.0], [1.0, -2.0, -2.0], [-6.0, 6.0, 2.0], [17.0, 8.0, -14.0], [-10.0, -3.0, 5.0]]}

CC(=O)C[C@@H](O)/C=C/c1ccc([N+](=O)[O-])cc1

{"atoms": ["C", "C", "O", "C", "C", "O", "C", "C", "C", "C", "C", "C", "N", "O", "O", "C", "C", "H", "H", "H", "H", "H", "H", "H", "H", "H", "H", "H", "H", "H"],
 "positions": [[3.764, 2.974, 2.741], [2.998, 1.681, 2.774], [3.09, 0.909, 3.707], [2.108, 1.386, 1.587], [1.567, -0.043, 1.588], [0.775, -0.28, 2.73], [0.753, -0.29, 0.357], [-0.533, -0.651, 0.382], [-1.371, -0.908, -0.794], [-2.57, -1.606, -0.621], [-3.398, -1.898, -1.696], [-3.014, -1.471, -2.956], [-3.88, -1.766, -4.101], [-4.91, -2.39, -3.888], [-3.52, -1.371, -5.201], [-1.839, -0.764, -3.169], [-1.024, -0.485, -2.083], [4.537, 2.911, 1.973], [4.226, 3.158, 3.705], [3.106, 3.798, 2.469], [2.664, 1.595, 0.669], [1.271, 2.09, 1.611], [2.424, -0.727, 1.579], [1.368, -0.161, 3.48], [1.281, -0.164, -0.582], [-0.999, -0.799, 1.348], [-2.852, -1.929, 0.371], [-4.211, -2.372, -1.586], [-1.584, -0.441, -4.166], [-0.118, 0.081, -2.242]],
 "forces": [[-6.0, 2.0, -30.0], [12.0, 0.0, -19.0], [3.0, -17.0, 21.0], [2.0, -10.0, -3.0], [-31.0, 31.0, 4.0], [-5.0, 1.0, -23.0], [-16.0, -4.0, -17.0], [33.0, 7.0, 20.0], [25.0, 1.0, 38.0], [19.0, 31.0, -79.0], [5703.0, 3365.0, -836.0], [101.0, 52.0, 14.0], [5.0, -18.0, 61.0], [18.0, 8.0, 41.0], [6.0, 16.0, -53.0], [21.0, 2.0, -2.0], [-43.0, -24.0, -36.0], [-9.0, 2.0, 4.0], [6.0, 6.0, 18.0], [5.0, 3.0, 3.0], [1.0, -1.0, 3.0], [-11.0, 3.0, 1.0], [22.0, -18.0, 3.0], [10.0, 1.0, 16.0], [-8.0, 4.0, 8.0], [1.0, -3.0, -7.0], [-9.0, -9.0, 13.0], [-5877.0, -3448.0, 833.0], [2.0, 6.0, -1.0], [19.0, 12.0, 6.0]]}